Geometry (computed, isolated molecules, Å, at the energy minimum):

23
C9H12S2
C 0.11 0.88 -1.17
H 0.85 -2.02 2.64
C 0.73 0.07 -2.27
C -1.07 2.25 0.96
H -2.94 1.68 0.09
H -1.90 0.46 -1.80
H -1.18 -2.43 1.19
H 1.60 0.58 -2.69
H 1.84 -1.91 1.19
C -1.87 1.63 0.01
S 1.40 -1.52 -1.69
H -1.52 2.78 1.79
S -0.23 -2.47 -0.93
C -1.28 0.95 -1.06
H 1.06 -3.44 1.60
C 0.94 -2.36 1.61
C 0.90 1.50 -0.21
H -0.43 -0.87 0.85
H 1.98 1.44 -0.29
H 0.02 -0.13 -3.07
C -0.27 -1.94 0.81
C 0.32 2.19 0.85
H 0.94 2.67 1.58
SMILES: CCSSCc1ccccc1

19
C5H10N2S2
H 2.67 -1.05 -1.17
H 2.75 -2.08 0.99
H 1.70 -1.50 2.28
H 0.34 0.38 1.92
C -2.12 2.48 -0.32
S -1.81 -0.03 -1.33
H 0.28 1.17 0.33
H 1.52 0.27 -1.48
C 0.35 0.22 0.85
N 1.54 -0.47 0.47
C -2.87 1.40 -0.94
C 1.76 -1.70 1.21
H -3.29 1.73 -1.89
H -3.68 1.09 -0.29
H 0.94 -1.40 -1.34
S -1.27 -0.67 0.52
N -1.49 3.32 0.18
H 1.02 -2.48 0.97
C 1.67 -0.68 -0.96
SMILES: CN(C)CSSCC#N

22
C6H12N2S2
H 2.06 2.28 -3.00
H -0.86 0.52 -1.98
S 0.49 -0.40 1.57
H 0.02 -0.84 -1.23
C 1.20 2.06 -2.38
H -0.48 -2.33 2.48
H 0.30 2.30 -2.95
C 2.41 0.27 -1.34
H 2.54 0.82 -0.40
C -2.04 -0.83 2.63
H -2.39 0.03 2.06
H 3.27 0.48 -1.98
H 2.39 -0.79 -1.12
H -1.26 -1.93 0.94
C -0.90 -1.52 1.88
H 1.23 2.71 -1.49
H -1.69 -0.46 3.60
N -4.02 -2.50 3.00
N 1.20 0.65 -2.04
S -0.33 0.97 0.30
C -3.16 -1.75 2.85
C 0.01 0.23 -1.38
SMILES: CN(C)CSSCCC#N

24
C6H13NO2S2
H -0.54 0.31 -2.12
H 0.92 0.04 -0.27
C -0.63 -0.77 -2.25
H -0.42 -3.31 -1.35
H 1.35 -3.33 -1.43
O 1.40 2.66 0.35
C 0.26 2.70 1.07
C -1.15 1.10 2.38
S -1.75 0.15 0.95
H -1.57 -1.09 -1.80
H 1.68 -1.54 0.04
H -1.18 0.47 3.26
H 0.96 0.88 1.96
O -0.62 3.49 0.84
C 0.24 1.67 2.17
H -0.66 -0.99 -3.32
C 0.78 -1.04 -0.32
S -0.51 -1.47 0.95
H 0.58 2.18 3.08
N 0.52 -1.43 -1.67
H 1.34 3.36 -0.30
H 0.41 -3.09 -2.90
C 0.46 -2.87 -1.84
H -1.88 1.91 2.50
SMILES: CN(C)CSSCCC(=O)O

25
C6H15NOS2
C -1.64 1.65 -0.85
S -0.03 -2.07 1.73
C 1.42 -1.23 -1.05
H -1.49 -0.92 -0.45
H -3.58 0.79 -0.69
N 1.37 -0.35 0.11
H 3.45 0.14 0.06
H 0.61 -1.96 -0.99
C -2.68 0.86 -0.07
H 2.39 1.30 0.90
C -2.22 -0.56 0.27
H 1.59 -0.39 2.17
H 2.27 -1.82 1.36
H -3.06 -1.26 0.28
H 1.29 -0.63 -1.95
C 2.46 0.62 0.05
H 2.37 -1.76 -1.12
H -1.43 1.12 -1.79
H 2.36 1.21 -0.86
S -1.44 -0.63 1.92
H -2.95 1.40 0.84
O -0.45 1.89 -0.14
H -0.00 1.05 0.02
H -2.05 2.63 -1.11
C 1.44 -1.09 1.35
SMILES: CN(C)CSSCCCO

22
C5H13NOS2
H 2.77 -1.17 0.15
C 0.22 -1.71 -0.54
S -1.99 -0.05 -1.78
H 2.35 0.38 0.93
O -0.27 1.80 0.54
H -1.64 3.18 0.08
H -0.80 2.02 -2.03
H 2.04 0.16 -0.79
H 1.00 -0.76 2.54
H 0.95 -2.49 -0.80
C 0.67 -1.47 1.79
H -0.69 -2.20 -0.19
N 0.70 -0.81 0.48
H -2.55 2.21 -1.89
C -1.67 1.71 -1.46
H 1.33 -2.35 1.82
H -2.33 1.64 0.58
S -0.18 -0.91 -2.12
H -0.12 0.83 0.51
C 2.05 -0.34 0.18
H -0.34 -1.78 2.02
C -1.53 2.10 0.00
SMILES: CN(C)CSSCCO